Vibrations, calculated (gas phase, harmonic)

CCO[C@@]1(C)CCC[C@@H](CCCC2CCCCC2)CC1, C19H36O:

Vibrational wavenumbers, cm⁻¹: 16, 24, 27, 46, 64, 86, 110, 121, 136, 175, 184, 222, 229, 234, 242, 245, 265, 267, 290, 300, 330, 338, 363, 384, 418, 432, 436, 443, 450, 463, 508, 520, 540, 548, 588, 704, 734, 786, 798, 805, 822, 826, 847, 859, 862, 874, 901, 909, 924, 932, 935, 943, 975, 979, 981, 1004, 1017, 1050, 1055, 1059, 1068, 1077, 1088, 1091, 1098, 1113, 1124, 1127, 1132, 1139, 1145, 1158, 1170, 1187, 1201, 1208, 1225, 1240, 1247, 1252, 1270, 1289, 1294, 1296, 1306, 1311, 1315, 1317, 1326, 1334, 1343, 1358, 1368, 1371, 1372, 1382, 1386, 1388, 1389, 1395, 1398, 1400, 1404, 1405, 1409, 1411, 1416, 1432, 1474, 1481, 1485, 1486, 1487, 1490, 1492, 1492, 1492, 1497, 1499, 1503, 1505, 1506, 1509, 1510, 1512, 1536, 2993, 2994, 3001, 3002, 3004, 3005, 3011, 3013, 3016, 3019, 3022, 3025, 3026, 3029, 3031, 3037, 3039, 3043, 3044, 3047, 3048, 3061, 3065, 3067, 3069, 3070, 3071, 3071, 3074, 3076, 3079, 3082, 3116, 3122, 3127, 3133
Zero-point energy: 329.5 kcal/mol
Entropy at 298.15 K (vibrations below 60 cm^-1 counted as 60): 631.2 J/(mol K)
Rotational constants (GHz): 0.599, 0.122, 0.113

CCO[C@@]1(C)CCC[C@H](CCCC2CCCCC2)CC1, C19H36O:

Vibrational wavenumbers, cm⁻¹: 12, 27, 39, 47, 75, 85, 104, 129, 130, 152, 187, 204, 217, 234, 249, 257, 270, 279, 288, 312, 334, 343, 369, 375, 400, 405, 420, 446, 456, 476, 505, 520, 596, 633, 645, 718, 741, 753, 785, 787, 803, 826, 841, 856, 863, 870, 883, 895, 902, 925, 932, 943, 974, 979, 994, 1007, 1014, 1029, 1040, 1052, 1063, 1078, 1092, 1096, 1108, 1117, 1124, 1129, 1134, 1146, 1153, 1165, 1172, 1189, 1190, 1208, 1237, 1248, 1253, 1267, 1285, 1288, 1294, 1298, 1309, 1311, 1319, 1325, 1334, 1338, 1343, 1353, 1367, 1374, 1385, 1385, 1387, 1388, 1398, 1399, 1404, 1404, 1405, 1408, 1413, 1419, 1429, 1432, 1474, 1480, 1486, 1487, 1487, 1489, 1492, 1493, 1495, 1497, 1498, 1503, 1506, 1508, 1510, 1512, 1514, 1536, 2982, 3003, 3006, 3010, 3011, 3013, 3014, 3016, 3018, 3020, 3020, 3021, 3027, 3030, 3034, 3035, 3039, 3040, 3045, 3048, 3050, 3060, 3063, 3064, 3067, 3071, 3072, 3075, 3078, 3078, 3081, 3085, 3115, 3121, 3126, 3130
Zero-point energy: 329.8 kcal/mol
Entropy at 298.15 K (vibrations below 60 cm^-1 counted as 60): 629.2 J/(mol K)
Rotational constants (GHz): 0.821, 0.118, 0.114

C[C@@H](C[N+](=O)[O-])[C@H](F)S(=O)(=O)[C@@H]1CCc2snnc21, C9H12FN3O4S2:

Vibrational wavenumbers, cm⁻¹: 18, 29, 38, 45, 60, 78, 86, 126, 154, 176, 209, 212, 221, 243, 250, 262, 295, 309, 377, 395, 403, 476, 504, 528, 537, 549, 603, 623, 647, 662, 685, 709, 770, 793, 798, 855, 872, 884, 921, 926, 951, 980, 1013, 1036, 1040, 1056, 1125, 1140, 1167, 1172, 1188, 1198, 1215, 1250, 1262, 1276, 1288, 1301, 1315, 1333, 1341, 1356, 1377, 1385, 1397, 1415, 1416, 1428, 1483, 1489, 1503, 1508, 1514, 1525, 1614, 3048, 3072, 3080, 3083, 3086, 3110, 3114, 3121, 3130, 3134, 3137, 3182
Zero-point energy: 142.5 kcal/mol
Entropy at 298.15 K (vibrations below 60 cm^-1 counted as 60): 586.1 J/(mol K)
Rotational constants (GHz): 0.712, 0.174, 0.160

C[C@@H](C[N+](=O)[O-])[C@H](F)S(=O)(=O)[C@H]1CCc2snnc21, C9H12FN3O4S2:

Vibrational wavenumbers, cm⁻¹: 15, 33, 36, 47, 73, 78, 108, 135, 162, 181, 210, 224, 231, 239, 253, 275, 294, 311, 312, 391, 416, 481, 507, 531, 540, 552, 605, 626, 656, 663, 684, 716, 767, 784, 803, 855, 876, 882, 923, 926, 951, 991, 1016, 1036, 1043, 1057, 1116, 1141, 1170, 1177, 1189, 1202, 1214, 1252, 1263, 1275, 1283, 1287, 1312, 1335, 1342, 1356, 1377, 1387, 1396, 1413, 1416, 1427, 1481, 1494, 1500, 1506, 1514, 1524, 1612, 3044, 3075, 3080, 3092, 3099, 3106, 3110, 3123, 3126, 3133, 3138, 3183
Zero-point energy: 142.6 kcal/mol
Entropy at 298.15 K (vibrations below 60 cm^-1 counted as 60): 580.8 J/(mol K)
Rotational constants (GHz): 0.531, 0.215, 0.194

CN(C)[C@@H]1CCC[C@H](C(=O)O)O1, C8H15NO3:

Vibrational wavenumbers, cm⁻¹: 41, 63, 113, 123, 132, 212, 228, 245, 273, 309, 336, 369, 415, 441, 476, 507, 544, 620, 637, 686, 733, 847, 858, 878, 909, 926, 975, 996, 1035, 1073, 1082, 1116, 1124, 1138, 1154, 1185, 1193, 1218, 1240, 1262, 1293, 1315, 1331, 1342, 1368, 1378, 1391, 1398, 1418, 1437, 1448, 1477, 1484, 1491, 1493, 1505, 1509, 1511, 1527, 1847, 2988, 2991, 2994, 2996, 3028, 3046, 3058, 3083, 3095, 3095, 3113, 3118, 3126, 3146, 3688
Zero-point energy: 147.6 kcal/mol
Entropy at 298.15 K (vibrations below 60 cm^-1 counted as 60): 452.6 J/(mol K)
Rotational constants (GHz): 1.399, 0.671, 0.514

CC(C)(C)CC(=O)C(=O)CC(F)(F)F, C9H13F3O2:

Vibrational wavenumbers, cm⁻¹: 23, 38, 51, 72, 83, 128, 151, 216, 239, 248, 284, 291, 308, 329, 356, 382, 392, 404, 426, 472, 520, 536, 557, 578, 632, 732, 760, 809, 874, 920, 937, 948, 954, 957, 966, 1023, 1058, 1074, 1124, 1183, 1196, 1235, 1269, 1273, 1290, 1319, 1326, 1356, 1374, 1405, 1410, 1435, 1464, 1475, 1487, 1491, 1493, 1513, 1516, 1524, 1754, 1770, 3026, 3030, 3034, 3059, 3102, 3104, 3106, 3106, 3109, 3114, 3117, 3121, 3172
Zero-point energy: 133.8 kcal/mol
Entropy at 298.15 K (vibrations below 60 cm^-1 counted as 60): 512.3 J/(mol K)
Rotational constants (GHz): 1.191, 0.406, 0.398